Computed geometry and vibrations (gas phase, Å, at the energy minimum)

**C=C(/C=C/[N+](=O)[O-])c1ccco1, C8H7NO3**

Vibrational wavenumbers, cm⁻¹: 38, 50, 92, 128, 174, 186, 223, 276, 347, 497, 520, 574, 607, 650, 659, 731, 749, 756, 764, 830, 872, 886, 900, 933, 936, 991, 994, 999, 1034, 1104, 1156, 1207, 1247, 1262, 1311, 1360, 1386, 1412, 1449, 1540, 1583, 1624, 1646, 1691, 3159, 3191, 3256, 3261, 3272, 3284, 3294
Zero-point energy: 87.3 kcal/mol
Entropy at 298.15 K (vibrations below 60 cm^-1 counted as 60): 429.4 J/(mol K)
Rotational constants (GHz): 1.836, 0.532, 0.425

19
C8H7NO3
O -2.828 2.964 -0.589
C 1.697 -1.329 0.814
H -1.992 -0.043 0.170
C 0.126 -2.712 0.060
C 1.264 -2.691 0.795
H 1.730 -3.534 1.272
C -1.761 0.964 -0.126
N -2.947 1.796 -0.249
H 2.817 1.010 -0.438
C 0.717 0.789 -0.279
H 1.814 2.548 -0.684
C 1.850 1.487 -0.480
H -0.553 -3.491 -0.230
C 0.790 -0.626 0.082
O -4.010 1.243 0.008
H 2.553 -0.920 1.319
H -0.525 2.525 -0.680
O -0.183 -1.464 -0.381
C -0.561 1.485 -0.382

**C=C(/C=C/[SiH3])C(C)(C)C, C8H16Si**

Vibrational wavenumbers, cm⁻¹: 54, 74, 95, 147, 150, 214, 254, 272, 282, 290, 325, 350, 376, 377, 464, 507, 578, 646, 681, 720, 728, 830, 854, 887, 926, 946, 949, 955, 956, 961, 976, 982, 1016, 1049, 1052, 1178, 1238, 1246, 1253, 1322, 1354, 1400, 1401, 1427, 1448, 1487, 1491, 1496, 1510, 1513, 1528, 1637, 1670, 2241, 2245, 2249, 3029, 3031, 3035, 3104, 3105, 3110, 3112, 3114, 3116, 3126, 3138, 3158, 3249
Zero-point energy: 133.9 kcal/mol
Entropy at 298.15 K (vibrations below 60 cm^-1 counted as 60): 445.1 J/(mol K)
Rotational constants (GHz): 2.622, 0.632, 0.581

25
C8H16Si
H -2.760 0.606 0.300
H -1.820 2.077 -0.298
C 0.740 1.852 -1.348
C -0.552 -1.060 0.624
H -2.530 -1.696 -0.018
C 0.602 1.018 -0.304
H 2.282 4.099 -1.762
C 0.179 -1.912 -0.419
H -0.140 2.050 -1.954
H -0.369 -1.923 -1.361
H 1.484 0.773 0.280
H 1.180 -1.530 -0.617
H -0.259 -0.473 2.696
H 0.274 -2.939 -0.064
H -2.465 -1.131 1.657
H 0.318 -2.099 2.307
H 3.372 2.178 -0.799
C 0.240 -1.076 1.937
H 1.253 -0.695 1.810
Si 2.365 2.624 -1.783
C -1.922 -1.677 0.886
H 2.799 2.221 -3.137
H -1.796 -2.704 1.230
C -1.812 1.047 0.031
C -0.660 0.370 0.110

**C=C(/C=C/[SiH3])C(F)(F)F, C5H7F3Si**

Vibrational wavenumbers, cm⁻¹: 62, 93, 111, 121, 175, 214, 258, 308, 373, 487, 496, 550, 588, 617, 661, 694, 742, 790, 835, 852, 948, 955, 960, 973, 979, 1015, 1180, 1183, 1207, 1263, 1348, 1398, 1458, 1627, 1688, 2252, 2252, 2257, 3138, 3164, 3169, 3271
Zero-point energy: 66.8 kcal/mol
Entropy at 298.15 K (vibrations below 60 cm^-1 counted as 60): 414.1 J/(mol K)
Rotational constants (GHz): 2.661, 0.707, 0.623

16
C5H7F3Si
C -1.909 -0.866 0.111
F -3.237 -0.753 0.049
H -3.009 1.524 -0.380
C 1.090 -0.547 0.140
H 0.666 1.468 -0.269
F -1.551 -1.782 -0.799
Si 2.931 -0.324 0.148
H 3.494 -0.695 1.461
C -1.932 1.545 -0.354
H 3.563 -1.175 -0.879
H 0.672 -1.531 0.321
H -1.436 2.490 -0.521
C 0.254 0.481 -0.087
F -1.614 -1.375 1.315
H 3.225 1.094 -0.135
C -1.208 0.445 -0.122

**C=C(/C=C\[SiH3])C(F)F, C5H8F2Si**

Vibrational wavenumbers, cm⁻¹: 38, 64, 121, 174, 176, 217, 318, 344, 431, 518, 583, 626, 692, 698, 746, 766, 794, 882, 945, 955, 960, 975, 991, 1018, 1089, 1141, 1209, 1303, 1374, 1384, 1413, 1472, 1638, 1694, 2237, 2257, 2265, 3108, 3129, 3150, 3157, 3242
Zero-point energy: 71.9 kcal/mol
Entropy at 298.15 K (vibrations below 60 cm^-1 counted as 60): 400.7 J/(mol K)
Rotational constants (GHz): 3.303, 0.855, 0.831

16
C5H8F2Si
C 1.653 0.003 1.593
C 0.654 -0.433 0.568
H -2.696 -0.576 -1.546
F 1.639 1.357 1.723
H -0.407 -1.613 1.955
H 0.170 0.835 -2.592
C 0.842 0.087 -0.792
C -0.317 -1.275 0.932
H -2.175 0.982 0.198
H 1.872 0.149 -1.125
H 1.478 -0.435 2.574
H -1.028 -1.660 0.215
C -0.143 0.498 -1.608
F 2.912 -0.331 1.195
Si -1.958 0.664 -1.224
H -2.497 1.748 -2.067

**C=C(/C=C/[SiH3])C1CCC1, C8H14Si**

Vibrational wavenumbers, cm⁻¹: 62, 96, 100, 124, 161, 186, 206, 270, 314, 419, 535, 546, 581, 652, 670, 720, 760, 793, 831, 852, 909, 921, 941, 943, 949, 955, 963, 976, 993, 1018, 1054, 1065, 1135, 1201, 1227, 1249, 1257, 1263, 1272, 1285, 1301, 1337, 1403, 1451, 1483, 1491, 1518, 1622, 1672, 2240, 2245, 2251, 3035, 3061, 3065, 3070, 3117, 3123, 3124, 3136, 3142, 3151, 3243
Zero-point energy: 121.1 kcal/mol
Entropy at 298.15 K (vibrations below 60 cm^-1 counted as 60): 423.3 J/(mol K)
Rotational constants (GHz): 2.611, 0.655, 0.548

23
C8H14Si
H 1.244 0.968 0.227
H 0.903 2.047 2.434
H 1.492 -1.456 0.704
C 1.410 -0.166 2.569
H -1.914 1.845 1.464
H -1.898 0.190 -1.797
H 1.284 -0.660 3.529
H -0.060 -1.441 1.564
Si -0.148 -1.239 -3.649
H 0.110 -2.694 -3.664
H 1.025 -0.626 -1.448
C -1.920 1.364 0.497
C 0.508 1.048 2.262
H 0.788 -0.610 -4.603
C 0.414 0.551 0.804
C -0.932 0.094 -1.306
C -0.855 0.698 0.026
C 0.066 -0.539 -1.950
H -2.822 1.446 -0.094
H -0.451 0.947 2.770
H -1.535 -0.987 -4.088
C 0.826 -0.856 1.320
H 2.462 0.077 2.428

**C=C(/C=C\[SiH3])C1CCC1, C8H14Si**

Vibrational wavenumbers, cm⁻¹: 34, 56, 125, 155, 163, 171, 278, 294, 343, 414, 516, 525, 621, 658, 684, 727, 747, 789, 801, 807, 912, 925, 935, 939, 948, 957, 962, 978, 980, 1011, 1054, 1064, 1134, 1198, 1201, 1229, 1249, 1260, 1261, 1277, 1285, 1382, 1409, 1449, 1483, 1492, 1518, 1632, 1679, 2237, 2245, 2259, 3026, 3060, 3064, 3070, 3109, 3119, 3123, 3135, 3137, 3147, 3237
Zero-point energy: 121.0 kcal/mol
Entropy at 298.15 K (vibrations below 60 cm^-1 counted as 60): 420.0 J/(mol K)
Rotational constants (GHz): 2.720, 0.697, 0.675

23
C8H14Si
H 0.936 2.276 2.787
H -2.147 -1.034 -1.194
H -0.916 -0.110 2.283
H -0.220 2.190 0.393
C 0.790 1.215 2.587
H -2.277 -0.594 0.597
H 0.376 -2.685 -0.761
C -0.688 0.306 -0.465
H -1.082 -2.918 -2.651
Si 0.223 -2.392 -2.198
H 1.275 -3.101 -2.956
C 0.035 0.441 -1.740
C -0.651 0.933 2.107
C -0.152 1.131 0.661
C -1.755 -0.492 -0.344
H 1.168 0.638 3.426
H 1.502 -0.223 1.097
H 0.306 1.458 -2.016
C 1.284 0.843 1.173
C 0.411 -0.572 -2.540
H 2.106 1.411 0.743
H 0.929 -0.297 -3.454
H -1.453 1.574 2.464